Calculated effects of one substituent (gas phase, 298.15 K, machine-learned potential, ±0.5 kcal/mol):

Bond dissociation enthalpy

{"substituent": "H", "molecule": "O=CCC(=O)CC(=O)O", "product": "O=C[CH]C(=O)CC(=O)O + [H]", "bond_dissociation_enthalpy_kcal_per_mol": 90.4}
{"substituent": "ethynyl", "molecule": "C#CC(=O)CC(=O)CC(=O)O", "product": "C#CC(=O)[CH]C(=O)CC(=O)O + [H]", "bond_dissociation_enthalpy_kcal_per_mol": 90.9}
{"substituent": "methyl", "molecule": "CC(=O)CC(=O)CC(=O)O", "product": "CC(=O)[CH]C(=O)CC(=O)O + [H]", "bond_dissociation_enthalpy_kcal_per_mol": 91.5}
{"substituent": "methoxy", "molecule": "COC(=O)CC(=O)CC(=O)O", "product": "COC(=O)[CH]C(=O)CC(=O)O + [H]", "bond_dissociation_enthalpy_kcal_per_mol": 92.2}
{"substituent": "dimethylphosphino", "molecule": "CP(C)C(=O)CC(=O)CC(=O)O", "product": "CP(C)C(=O)[CH]C(=O)CC(=O)O + [H]", "bond_dissociation_enthalpy_kcal_per_mol": 92.3}
{"substituent": "methylsulfinyl", "molecule": "CS(=O)C(=O)CC(=O)CC(=O)O", "product": "CS(=O)C(=O)[CH]C(=O)CC(=O)O + [H]", "bond_dissociation_enthalpy_kcal_per_mol": 93.7}

{"substituent": "bromo", "molecule": "Oc1cccc(CCBr)c1", "product": "Oc1c[c]ccc1 + [CH2]CBr", "bond_dissociation_enthalpy_kcal_per_mol": 100.9}
{"substituent": "H", "molecule": "CCc1cccc(O)c1", "product": "[CH2]C + Oc1c[c]ccc1", "bond_dissociation_enthalpy_kcal_per_mol": 102.2}
{"substituent": "tert-butyl", "molecule": "CC(C)(C)CCc1cccc(O)c1", "product": "[CH2]CC(C)(C)C + Oc1c[c]ccc1", "bond_dissociation_enthalpy_kcal_per_mol": 102.4}
{"substituent": "dimethylamino", "molecule": "CN(C)CCc1cccc(O)c1", "product": "[CH2]CN(C)C + Oc1c[c]ccc1", "bond_dissociation_enthalpy_kcal_per_mol": 102.5}
{"substituent": "methylthio", "molecule": "CSCCc1cccc(O)c1", "product": "[CH2]CSC + Oc1c[c]ccc1", "bond_dissociation_enthalpy_kcal_per_mol": 102.5}
{"substituent": "chloro", "molecule": "Oc1cccc(CCCl)c1", "product": "Oc1c[c]ccc1 + [CH2]CCl", "bond_dissociation_enthalpy_kcal_per_mol": 102.7}
{"substituent": "mercapto", "molecule": "Oc1cccc(CCS)c1", "product": "Oc1c[c]ccc1 + [CH2]CS", "bond_dissociation_enthalpy_kcal_per_mol": 102.8}
{"substituent": "ethyl", "molecule": "CCCCc1cccc(O)c1", "product": "[CH2]CCC + Oc1c[c]ccc1", "bond_dissociation_enthalpy_kcal_per_mol": 102.8}
{"substituent": "methyl", "molecule": "CCCc1cccc(O)c1", "product": "[CH2]CC + Oc1c[c]ccc1", "bond_dissociation_enthalpy_kcal_per_mol": 102.8}
{"substituent": "isopropyl", "molecule": "CC(C)CCc1cccc(O)c1", "product": "[CH2]CC(C)C + Oc1c[c]ccc1", "bond_dissociation_enthalpy_kcal_per_mol": 103.0}
{"substituent": "formyl", "molecule": "O=CCCc1cccc(O)c1", "product": "[CH2]CC=O + Oc1c[c]ccc1", "bond_dissociation_enthalpy_kcal_per_mol": 103.0}
{"substituent": "vinyl", "molecule": "C=CCCc1cccc(O)c1", "product": "[CH2]CC=C + Oc1c[c]ccc1", "bond_dissociation_enthalpy_kcal_per_mol": 103.0}
{"substituent": "cyclopropyl", "molecule": "Oc1cccc(CCC2CC2)c1", "product": "Oc1c[c]ccc1 + [CH2]CC1CC1", "bond_dissociation_enthalpy_kcal_per_mol": 103.1}
{"substituent": "carboxy", "molecule": "O=C(O)CCc1cccc(O)c1", "product": "[CH2]CC(=O)O + Oc1c[c]ccc1", "bond_dissociation_enthalpy_kcal_per_mol": 103.4}
{"substituent": "methylsulfonyl", "molecule": "CS(=O)(=O)CCc1cccc(O)c1", "product": "[CH2]CS(C)(=O)=O + Oc1c[c]ccc1", "bond_dissociation_enthalpy_kcal_per_mol": 103.5}
{"substituent": "trifluoromethyl", "molecule": "Oc1cccc(CCC(F)(F)F)c1", "product": "Oc1c[c]ccc1 + [CH2]CC(F)(F)F", "bond_dissociation_enthalpy_kcal_per_mol": 103.6}
{"substituent": "aminomethyl", "molecule": "NCCCc1cccc(O)c1", "product": "[CH2]CCN + Oc1c[c]ccc1", "bond_dissociation_enthalpy_kcal_per_mol": 103.6}
{"substituent": "acetyl", "molecule": "CC(=O)CCc1cccc(O)c1", "product": "[CH2]CC(C)=O + Oc1c[c]ccc1", "bond_dissociation_enthalpy_kcal_per_mol": 103.6}
{"substituent": "methoxy", "molecule": "COCCc1cccc(O)c1", "product": "[CH2]COC + Oc1c[c]ccc1", "bond_dissociation_enthalpy_kcal_per_mol": 103.7}
{"substituent": "methoxycarbonyl", "molecule": "COC(=O)CCc1cccc(O)c1", "product": "[CH2]CC(=O)OC + Oc1c[c]ccc1", "bond_dissociation_enthalpy_kcal_per_mol": 103.7}
{"substituent": "hydroxymethyl", "molecule": "OCCCc1cccc(O)c1", "product": "[CH2]CCO + Oc1c[c]ccc1", "bond_dissociation_enthalpy_kcal_per_mol": 103.7}
{"substituent": "ethynyl", "molecule": "C#CCCc1cccc(O)c1", "product": "C#CC[CH2] + Oc1c[c]ccc1", "bond_dissociation_enthalpy_kcal_per_mol": 103.7}
{"substituent": "fluoro", "molecule": "Oc1cccc(CCF)c1", "product": "Oc1c[c]ccc1 + [CH2]CF", "bond_dissociation_enthalpy_kcal_per_mol": 103.7}
{"substituent": "benzyl", "molecule": "Oc1cccc(CCCc2ccccc2)c1", "product": "Oc1c[c]ccc1 + [CH2]CCc1ccccc1", "bond_dissociation_enthalpy_kcal_per_mol": 103.8}
{"substituent": "amino", "molecule": "NCCc1cccc(O)c1", "product": "[CH2]CN + Oc1c[c]ccc1", "bond_dissociation_enthalpy_kcal_per_mol": 104.0}
{"substituent": "hydroxy", "molecule": "OCCc1cccc(O)c1", "product": "[CH2]CO + Oc1c[c]ccc1", "bond_dissociation_enthalpy_kcal_per_mol": 104.2}
{"substituent": "cyano", "molecule": "N#CCCc1cccc(O)c1", "product": "[CH2]CC#N + Oc1c[c]ccc1", "bond_dissociation_enthalpy_kcal_per_mol": 104.3}
{"substituent": "carbamoyl", "molecule": "NC(=O)CCc1cccc(O)c1", "product": "[CH2]CC(N)=O + Oc1c[c]ccc1", "bond_dissociation_enthalpy_kcal_per_mol": 104.3}
{"substituent": "acetoxy", "molecule": "CC(=O)OCCc1cccc(O)c1", "product": "[CH2]COC(C)=O + Oc1c[c]ccc1", "bond_dissociation_enthalpy_kcal_per_mol": 104.4}
{"substituent": "phenyl", "molecule": "Oc1cccc(CCc2ccccc2)c1", "product": "Oc1c[c]ccc1 + [CH2]Cc1ccccc1", "bond_dissociation_enthalpy_kcal_per_mol": 104.5}
{"substituent": "nitro", "molecule": "O=[N+]([O-])CCc1cccc(O)c1", "product": "[CH2]C[N+](=O)[O-] + Oc1c[c]ccc1", "bond_dissociation_enthalpy_kcal_per_mol": 104.6}
{"substituent": "acetamido", "molecule": "CC(=O)NCCc1cccc(O)c1", "product": "[CH2]CNC(C)=O + Oc1c[c]ccc1", "bond_dissociation_enthalpy_kcal_per_mol": 104.8}

Proton affinity

{"substituent": "cyano", "molecule": "N#CC1CCN(c2ccccc2)C1", "product": "N#CC1CC[NH+](c2ccccc2)C1", "proton_affinity_kcal_per_mol": 218.1}
{"substituent": "nitro", "molecule": "O=[N+]([O-])C1CCN(c2ccccc2)C1", "product": "O=[N+]([O-])C1CC[NH+](c2ccccc2)C1", "proton_affinity_kcal_per_mol": 221.3}
{"substituent": "trifluoromethyl", "molecule": "FC(F)(F)C1CCN(c2ccccc2)C1", "product": "FC(F)(F)C1CC[NH+](c2ccccc2)C1", "proton_affinity_kcal_per_mol": 221.5}
{"substituent": "fluoro", "molecule": "FC1CCN(c2ccccc2)C1", "product": "FC1CC[NH+](c2ccccc2)C1", "proton_affinity_kcal_per_mol": 222.6}
{"substituent": "chloro", "molecule": "ClC1CCN(c2ccccc2)C1", "product": "ClC1CC[NH+](c2ccccc2)C1", "proton_affinity_kcal_per_mol": 223.2}
{"substituent": "bromo", "molecule": "BrC1CCN(c2ccccc2)C1", "product": "BrC1CC[NH+](c2ccccc2)C1", "proton_affinity_kcal_per_mol": 223.5}
{"substituent": "H", "molecule": "c1ccc(N2CCCC2)cc1", "product": "c1ccc([NH+]2CCCC2)cc1", "proton_affinity_kcal_per_mol": 225.4}
{"substituent": "ethynyl", "molecule": "C#CC1CCN(c2ccccc2)C1", "product": "C#CC1CC[NH+](c2ccccc2)C1", "proton_affinity_kcal_per_mol": 225.7}
{"substituent": "mercapto", "molecule": "SC1CCN(c2ccccc2)C1", "product": "SC1CC[NH+](c2ccccc2)C1", "proton_affinity_kcal_per_mol": 225.8}
{"substituent": "phenyl", "molecule": "c1ccc(C2CCN(c3ccccc3)C2)cc1", "product": "c1ccc(C2CC[NH+](c3ccccc3)C2)cc1", "proton_affinity_kcal_per_mol": 226.1}
{"substituent": "methyl", "molecule": "CC1CCN(c2ccccc2)C1", "product": "CC1CC[NH+](c2ccccc2)C1", "proton_affinity_kcal_per_mol": 226.3}
{"substituent": "ethyl", "molecule": "CCC1CCN(c2ccccc2)C1", "product": "CCC1CC[NH+](c2ccccc2)C1", "proton_affinity_kcal_per_mol": 226.8}
{"substituent": "vinyl", "molecule": "C=CC1CCN(c2ccccc2)C1", "product": "C=CC1CC[NH+](c2ccccc2)C1", "proton_affinity_kcal_per_mol": 227.1}
{"substituent": "isopropyl", "molecule": "CC(C)C1CCN(c2ccccc2)C1", "product": "CC(C)C1CC[NH+](c2ccccc2)C1", "proton_affinity_kcal_per_mol": 227.1}
{"substituent": "formyl", "molecule": "O=CC1CCN(c2ccccc2)C1", "product": "O=CC1CC[NH+](c2ccccc2)C1", "proton_affinity_kcal_per_mol": 227.4}
{"substituent": "methylsulfonyl", "molecule": "CS(=O)(=O)C1CCN(c2ccccc2)C1", "product": "CS(=O)(=O)C1CC[NH+](c2ccccc2)C1", "proton_affinity_kcal_per_mol": 227.7}
{"substituent": "hydroxy", "molecule": "OC1CCN(c2ccccc2)C1", "product": "OC1CC[NH+](c2ccccc2)C1", "proton_affinity_kcal_per_mol": 227.8}
{"substituent": "tert-butyl", "molecule": "CC(C)(C)C1CCN(c2ccccc2)C1", "product": "CC(C)(C)C1CC[NH+](c2ccccc2)C1", "proton_affinity_kcal_per_mol": 227.8}
{"substituent": "cyclopropyl", "molecule": "c1ccc(N2CCC(C3CC3)C2)cc1", "product": "c1ccc([NH+]2CCC(C3CC3)C2)cc1", "proton_affinity_kcal_per_mol": 227.8}
{"substituent": "methylthio", "molecule": "CSC1CCN(c2ccccc2)C1", "product": "CSC1CC[NH+](c2ccccc2)C1", "proton_affinity_kcal_per_mol": 228.8}
{"substituent": "methoxy", "molecule": "COC1CCN(c2ccccc2)C1", "product": "COC1CC[NH+](c2ccccc2)C1", "proton_affinity_kcal_per_mol": 229.2}
{"substituent": "carboxy", "molecule": "O=C(O)C1CCN(c2ccccc2)C1", "product": "O=C(O)C1CC[NH+](c2ccccc2)C1", "proton_affinity_kcal_per_mol": 229.5}
{"substituent": "dimethylamino", "molecule": "CN(C)C1CCN(c2ccccc2)C1", "product": "CN(C)C1CC[NH+](c2ccccc2)C1", "proton_affinity_kcal_per_mol": 230.5}
{"substituent": "acetoxy", "molecule": "CC(=O)OC1CCN(c2ccccc2)C1", "product": "CC(=O)OC1CC[NH+](c2ccccc2)C1", "proton_affinity_kcal_per_mol": 230.8}
{"substituent": "methoxycarbonyl", "molecule": "COC(=O)C1CCN(c2ccccc2)C1", "product": "COC(=O)C1CC[NH+](c2ccccc2)C1", "proton_affinity_kcal_per_mol": 231.6}
{"substituent": "amino", "molecule": "NC1CCN(c2ccccc2)C1", "product": "NC1CC[NH+](c2ccccc2)C1", "proton_affinity_kcal_per_mol": 231.7}
{"substituent": "acetyl", "molecule": "CC(=O)C1CCN(c2ccccc2)C1", "product": "CC(=O)C1CC[NH+](c2ccccc2)C1", "proton_affinity_kcal_per_mol": 231.8}
{"substituent": "benzyl", "molecule": "c1ccc(CC2CCN(c3ccccc3)C2)cc1", "product": "c1ccc(CC2CC[NH+](c3ccccc3)C2)cc1", "proton_affinity_kcal_per_mol": 233.5}
{"substituent": "carbamoyl", "molecule": "NC(=O)C1CCN(c2ccccc2)C1", "product": "NC(=O)C1CC[NH+](c2ccccc2)C1", "proton_affinity_kcal_per_mol": 234.0}
{"substituent": "hydroxymethyl", "molecule": "OCC1CCN(c2ccccc2)C1", "product": "OCC1CC[NH+](c2ccccc2)C1", "proton_affinity_kcal_per_mol": 234.1}
{"substituent": "aminomethyl", "molecule": "NCC1CCN(c2ccccc2)C1", "product": "NCC1CC[NH+](c2ccccc2)C1", "proton_affinity_kcal_per_mol": 237.0}
{"substituent": "acetamido", "molecule": "CC(=O)NC1CCN(c2ccccc2)C1", "product": "CC(=O)NC1CC[NH+](c2ccccc2)C1", "proton_affinity_kcal_per_mol": 237.6}